Distorted molecules, computed positions (Å) and forces (meV/Å, ±9). Atoms in the order of the SMILES, hydrogens last

N#C[C@@H]([SiH3])C[C@@H]1CO1:

Energy above the relaxed shape: 529 meV

Positions:
N1 -0.491 2.598 1.631
C2 0.005 1.675 1.192
C3 0.566 0.472 0.663
Si4 1.426 -0.535 2.099
C5 -0.401 -0.400 -0.052
C6 -0.849 0.300 -1.309
C7 -1.088 -0.397 -2.521
O8 0.107 0.374 -2.321
H9 1.485 0.692 -0.056
H10 2.278 0.367 2.882
H11 2.039 -1.700 1.631
H12 0.328 -0.993 3.004
H13 -1.225 -0.620 0.642
H14 0.065 -1.333 -0.391
H15 -1.368 1.254 -1.188
H16 -0.931 -1.493 -2.559
H17 -1.708 -0.091 -3.300

Forces:
N1 -1133 2190 1070
C2 876 -1585 -980
C3 4038 -716 -187
Si4 -1879 1687 748
C5 -931 -339 -765
C6 -1165 1236 1557
C7 1002 -2488 -499
O8 754 -266 -671
H9 -1894 -21 1270
H10 252 -41 -113
H11 934 -1175 -788
H12 164 115 -178
H13 -31 -96 -477
H14 -8 101 367
H15 5 -252 306
H16 77 696 242
H17 -1061 953 -901

C=C[C@@H](N/C=C\C(=C)C)OC:

Energy above the relaxed shape: 2579 meV

Positions:
C1 -1.137 2.142 -2.478
C2 -1.889 2.060 -1.189
C3 -1.680 0.918 -0.327
N4 -0.434 0.192 -0.428
C5 -0.473 -1.157 -0.145
C6 0.738 -1.852 0.099
C7 2.084 -1.534 0.176
C8 3.022 -2.498 0.366
C9 2.565 -0.048 -0.070
O10 -1.837 1.503 0.932
C11 -2.035 0.583 2.016
H12 -0.432 1.405 -2.669
H13 -1.329 3.018 -2.980
H14 -2.637 2.766 -0.964
H15 -2.549 0.222 -0.438
H16 0.284 0.735 -0.357
H17 -1.366 -1.675 -0.122
H18 0.520 -2.943 0.251
H19 3.990 -2.296 0.453
H20 2.754 -3.521 0.479
H21 2.089 0.613 0.800
H22 2.215 0.341 -0.988
H23 3.555 -0.037 0.064
H24 -2.240 1.101 3.060
H25 -2.809 -0.106 1.804
H26 -1.157 -0.069 2.275

Forces:
C1 -4006 -221 6959
C2 4160 -93 -7026
C3 -846 -1336 1320
N4 -7892 -3204 -1269
C5 6429 533 502
C6 -5270 -1993 -173
C7 2615 2012 -744
C8 -3767 59 -219
C9 -4821 -953 3355
O10 -138 28 2731
C11 1470 693 2267
H12 1118 -926 -652
H13 -12 1459 -1653
H14 -593 642 352
H15 754 -86 -218
H16 5498 3280 704
H17 -1705 -579 -107
H18 291 989 -78
H19 3866 1025 187
H20 -396 -577 100
H21 977 -1191 -1764
H22 -68 304 -1071
H23 3702 368 96
H24 128 -453 -2567
H25 -1206 -520 -308
H26 -286 740 -724

CC(=O)Oc1cccc(/C=C/c2ccccc2)c1:

Energy above the relaxed shape: 1779 meV

Positions:
C1 -0.826 -0.516 -5.457
C2 -0.960 -0.169 -3.986
O3 -1.636 -0.732 -3.185
O4 -0.319 1.052 -3.745
C5 -0.429 1.589 -2.522
C6 -0.770 2.998 -2.546
C7 -0.671 3.621 -1.257
C8 -0.428 2.835 -0.073
C9 -0.069 1.451 -0.135
C10 0.308 0.811 1.132
C11 0.177 -0.522 1.278
C12 0.528 -1.221 2.459
C13 1.345 -0.659 3.493
C14 1.549 -1.456 4.654
C15 1.105 -2.665 4.858
C16 0.344 -3.237 3.803
C17 0.090 -2.564 2.623
C18 -0.033 0.901 -1.379
H19 -1.266 0.229 -6.056
H20 -1.183 -1.535 -5.597
H21 0.330 -0.541 -5.723
H22 -0.918 3.537 -3.386
H23 -1.019 4.575 -1.157
H24 -0.349 3.405 0.917
H25 0.629 1.483 1.937
H26 -0.101 -1.150 0.468
H27 1.699 0.328 3.433
H28 2.138 -0.883 5.510
H29 1.298 -3.334 5.797
H30 -0.061 -4.261 3.852
H31 -0.495 -3.008 1.841
H32 0.258 -0.172 -1.475

Forces:
C1 3562 -1332 1036
C2 -155 1265 -1038
O3 137 -328 324
O4 -222 -2091 -1634
C5 -122 3068 744
C6 1770 -3125 5448
C7 -254 -4244 -123
C8 681 1412 -227
C9 -161 3186 1436
C10 -506 -355 -899
C11 756 1269 1
C12 1306 -708 2196
C13 -1967 -2927 -217
C14 3260 6464 1556
C15 -1812 -5449 855
C16 -185 -1108 -46
C17 424 1166 653
C18 -142 -2217 -1317
H19 -691 669 -703
H20 -319 335 -214
H21 -2318 196 517
H22 -617 1300 -2617
H23 -386 2579 335
H24 -320 -1053 -1481
H25 -261 -439 -277
H26 -574 -156 -761
H27 518 956 -14
H28 -1105 -1444 -1772
H29 -309 1710 -1799
H30 373 553 328
H31 -162 -226 -168
H32 -199 1079 -120

CC[C@@H](NP(C)C)C(=O)O:

Energy above the relaxed shape: 7584 meV

Positions:
C1 -0.081 -0.547 -3.063
C2 -0.987 0.242 -1.936
C3 -0.110 0.378 -0.451
N4 0.121 -0.991 0.057
P5 0.244 -1.463 1.597
C6 1.070 0.020 2.422
C7 -1.372 -1.159 2.328
C8 1.128 0.910 -0.758
O9 2.352 0.462 -0.595
O10 1.027 2.436 -0.664
H11 0.068 -1.500 -2.792
H12 0.781 -0.032 -3.277
H13 -0.741 -0.298 -3.697
H14 -1.950 -0.261 -1.679
H15 -0.974 1.498 -1.980
H16 -0.642 0.715 0.197
H17 0.729 -1.371 -0.416
H18 0.579 1.009 2.335
H19 2.018 0.036 2.348
H20 1.042 -0.075 3.462
H21 -1.819 0.005 1.862
H22 -1.598 -1.246 3.454
H23 -2.271 -1.760 1.741
H24 1.856 2.770 -0.841

Forces:
C1 -177 3253 5932
C2 3269 2899 2922
C3 1854 -9316 -8545
N4 -7820 5115 3296
P5 1348 262 3288
C6 -6541 -111 332
C7 -5379 2031 -2193
C8 9470 5112 3285
O9 -6387 1360 -1935
O10 -3374 -4435 -468
H11 199 -3424 597
H12 2134 1128 -205
H13 -4296 251 -6082
H14 800 678 -439
H15 -864 -3450 -1173
H16 -5966 5587 7086
H17 7612 -5245 -6195
H18 291 -434 -786
H19 6828 433 -1812
H20 -781 -815 2081
H21 1416 -2846 1889
H22 820 267 -1861
H23 2454 819 1568
H24 3093 879 -580